A distorted molecule, calculated positions (Å), relaxed positions (Å), forces (eV/Å, ±0.009) and work on the way back, half of force times distance (eV). Atoms in the order of the SMILES, hydrogens last

## C=C[C@H](O/C=C\Cl)c1cccs1

{"atoms": ["C", "C", "C", "O", "C", "C", "Cl", "C", "C", "C", "C", "S", "H", "H", "H", "H", "H", "H", "H", "H", "H"],
 "positions": [[1.836, -1.332, 2.172], [1.772, -0.877, 0.859], [0.883, 0.086, 0.251], [0.164, 0.7, 1.356], [-0.734, 1.691, 1.039], [-1.333, 2.39, 1.971], [-1.151, 2.102, 3.548], [0.049, -0.465, -0.763], [0.092, 0.106, -2.202], [-0.859, -0.725, -2.966], [-1.582, -1.724, -2.185], [-1.088, -1.71, -0.548], [2.442, -2.093, 2.491], [1.191, -0.822, 2.881], [2.385, -1.41, 0.102], [1.576, 0.887, -0.105], [-0.892, 1.92, -0.079], [-1.98, 3.26, 1.752], [0.684, 0.837, -2.466], [-1.051, -0.437, -4.058], [-2.336, -2.266, -2.613]],
 "relaxed_positions": [[1.818, -1.322, 2.103], [1.783, -0.96, 0.823], [0.891, 0.107, 0.262], [0.114, 0.633, 1.337], [-0.671, 1.685, 1.017], [-1.295, 2.413, 1.942], [-1.144, 2.097, 3.625], [0.033, -0.407, -0.856], [0.006, 0.039, -2.149], [-0.923, -0.671, -2.959], [-1.584, -1.635, -2.254], [-1.079, -1.697, -0.62], [2.485, -2.107, 2.427], [1.188, -0.846, 2.839], [2.416, -1.445, 0.09], [1.51, 0.91, -0.155], [-0.806, 1.91, -0.033], [-1.938, 3.232, 1.672], [0.634, 0.843, -2.503], [-1.094, -0.471, -4.005], [-2.345, -2.31, -2.607]],
 "forces": [[-2.183, 3.384, -3.074], [1.93, -3.732, 2.335], [0.935, 2.629, 2.482], [-0.896, 0.268, -0.221], [1.099, -0.589, -3.05], [-1.54, 2.07, -2.122], [0.481, -0.684, 3.544], [-0.616, 1.929, -5.927], [-5.452, -8.198, 5.051], [0.004, 0.804, 0.624], [3.643, 4.077, -1.128], [0.128, 0.112, -0.586], [1.459, -1.598, 0.441], [0.146, -0.226, 0.081], [-0.279, 0.423, 0.571], [-0.756, -0.388, -0.549], [0.261, -0.415, 1.932], [0.465, -0.87, -0.258], [2.846, 3.536, -1.452], [0.055, -0.978, 1.744], [-1.728, -1.555, -0.44]],
 "work": [[0.143], [0.123], [0.045], [0.016], [0.07], [0.025], [0.14], [0.336], [0.643], [0.024], [0.217], [0.022], [0.028], [0.001], [-0.015], [0.034], [0.058], [0.032], [-0.034], [0.062], [0.041]]}

Sum of the work: 2.011 eV. Energy above the relaxed shape: 2.084 eV